Calculated positions (Å), molecules relaxed and distorted. Atoms in the order of the SMILES, hydrogens last

CC(=O)[C@@H](C[C@@H]1CO1)C(=O)O

1.228 eV higher:
atom	x (Å)	y (Å)	z (Å)
C1	-2.411	0.344	-1.553
C2	-1.236	0.992	-0.939
O3	-0.938	2.112	-1.111
C4	-0.396	0.116	0.016
C5	1.040	0.443	-0.095
C6	1.837	-0.543	0.650
C7	3.090	-1.030	0.008
O8	2.000	-1.876	0.066
C9	-0.943	0.266	1.411
O10	-0.324	0.804	2.314
O11	-2.243	-0.277	1.511
H12	-3.006	1.122	-2.192
H13	-3.057	-0.193	-0.896
H14	-2.085	-0.445	-2.281
H15	-0.614	-0.960	-0.346
H16	1.218	1.398	0.382
H17	1.348	0.506	-1.151
H18	1.800	-0.639	1.646
H19	3.928	-1.466	0.775
H20	3.486	-0.671	-0.854
H21	-2.480	-0.073	2.377

Relaxed:
atom	x (Å)	y (Å)	z (Å)
C1	-2.437	0.357	-1.605
C2	-1.250	0.985	-0.933
O3	-0.921	2.133	-1.117
C4	-0.424	0.089	0.004
C5	1.056	0.438	-0.072
C6	1.895	-0.568	0.657
C7	3.145	-1.064	0.091
O8	1.958	-1.862	0.038
C9	-0.958	0.257	1.409
O10	-0.376	0.778	2.321
O11	-2.207	-0.243	1.531
H12	-3.003	1.111	-2.141
H13	-3.062	-0.147	-0.869
H14	-2.082	-0.402	-2.304
H15	-0.589	-0.952	-0.282
H16	1.213	1.434	0.340
H17	1.355	0.457	-1.120
H18	1.775	-0.606	1.733
H19	3.919	-1.443	0.745
H20	3.475	-0.680	-0.866
H21	-2.481	-0.074	2.442

O=CC(O)(O)CCCl

Relaxed:
atom	x (Å)	y (Å)	z (Å)
O1	0.223	1.067	-2.263
C2	0.764	0.627	-1.278
C3	0.142	-0.534	-0.497
O4	-1.152	-0.739	-0.952
O5	0.979	-1.646	-0.769
C6	0.163	-0.381	1.011
C7	-0.752	0.699	1.536
Cl8	-0.173	2.332	1.075
H9	1.761	0.954	-0.955
H10	-1.250	-0.188	-1.743
H11	0.808	-1.917	-1.676
H12	-0.164	-1.341	1.415
H13	1.188	-0.215	1.342
H14	-0.787	0.685	2.621
H15	-1.753	0.597	1.133

0.674 eV higher:
atom	x (Å)	y (Å)	z (Å)
O1	0.179	1.131	-2.281
C2	0.788	0.621	-1.299
C3	0.102	-0.544	-0.487
O4	-1.162	-0.781	-0.946
O5	1.016	-1.644	-0.768
C6	0.162	-0.349	0.971
C7	-0.857	0.670	1.551
Cl8	-0.201	2.318	1.075
H9	1.824	0.910	-1.017
H10	-1.210	-0.162	-1.760
H11	0.849	-1.943	-1.612
H12	-0.181	-1.344	1.416
H13	1.204	-0.228	1.287
H14	-0.744	0.725	2.605
H15	-1.790	0.625	1.121